Calculated reaction enthalpies from bond strengths (isolated molecules, 298.15 K, bond dissociation enthalpies in kcal/mol, from a machine-learned potential, ±0.5 kcal/mol)

CCc1ccncc1N + chlorine (ClCl) → CCc1cc(Cl)ncc1N + hydrogen chloride (Cl); broken C-H in CCc1ccncc1N 108.2, Cl-Cl in chlorine (ClCl) 57.8; formed C-Cl in CCc1cc(Cl)ncc1N 93.8, H-Cl in hydrogen chloride (Cl) 103.0; ΔH 166.0 - 196.8 = -30.8 kcal/mol